Bonds broken and formed, calculated (gas phase, 298.15 K, bond dissociation enthalpies in kJ/mol, from a machine-learned potential, ±3 kJ/mol):

C=CC(SC=CC(F)(F)F)S(C)(=O)=O + Cl (hydrogen chloride) → C=CC(SC=CC(F)(F)F)S(=O)(=O)CCl + [H][H] (hydrogen); broken C-H in C=CC(SC=CC(F)(F)F)S(C)(=O)=O 436.4, Cl-H in Cl (hydrogen chloride) 431.1; formed C-Cl in C=CC(SC=CC(F)(F)F)S(=O)(=O)CCl 338.1, H-H in [H][H] (hydrogen) 435.4; ΔH 867.5 - 773.5 = 94.0 kJ/mol